Electron affinities of radicals, calculated (isolated molecules, 298.15 K, from a machine-learned potential, ±2 kJ/mol):

radical,anion,electron affinity (kJ/mol)
[CH2]C(=O)OCNC(=O)C(C)N,[CH2-]C(=O)OCNC(=O)C(C)N,214.7
CC(=O)OC[N]C(=O)C(C)N,CC(=O)OC[N-]C(=O)C(C)N,307.2
C[C](N)C(=O)NCOC(C)=O,CC(=O)OCNC(=O)[C-](C)N,116.5
NC(COC(=O)OC(=O)c1ncns1)N(CO)C1=NC=C[N]1,NC(COC(=O)OC(=O)c1ncns1)N(CO)c1ncc[n-]1,256.3
N#C[C]1C=CCCC1,N#C[C-]1C=CCCC1,139.0
[C]#Cc1ccc(C(=O)O)cc1,[C-]#Cc1ccc(C(=O)O)cc1,343.5
C#Cc1ccc(C([O])=O)cc1,C#Cc1ccc(C(=O)[O-])cc1,364.1
C=Cc1ccncc1[NH],C=Cc1ccncc1[NH-],195.3
CN(C)[CH]C(=O)CBr,CN(C)[CH-]C(=O)CBr,148.7
CN(C)CC(=O)[CH]Br,CN(C)CC(=O)[CH-]Br,214.3